# Conformers (computed, isolated molecules, atoms numbered as in the SMILES, hydrogens last, ±0.004 eV)

## NCS[C@H]1S[C@@H]1OC(F)(F)F

conformer: shape | relative energy (eV)
1: H12-N1-C2-S3 65°; N1-C2-S3-C4 -70°; C2-S3-C4-S5 81°; S5-C6-O7-C8 90°; C6-O7-C8-F9 58° | 0.000
2: H12-N1-C2-S3 -62°; N1-C2-S3-C4 -173°; C2-S3-C4-S5 64°; S5-C6-O7-C8 91°; C6-O7-C8-F9 -63° | 0.034
3: H12-N1-C2-S3 65°; N1-C2-S3-C4 -73°; C2-S3-C4-S5 80°; S5-C6-O7-C8 -168°; C6-O7-C8-F9 59° | 0.049
4: H12-N1-C2-S3 -51°; N1-C2-S3-C4 -67°; C2-S3-C4-S5 -159°; S5-C6-O7-C8 -163°; C6-O7-C8-F9 -57° | 0.055

## C=Cc1nccc(NC(=O)[C@]23CC[C@@H]2COCSC3)n1

1: C1-C2-C3-N4 -180°; C6-C7-N8-C9 1°; C7-N8-C9-O10 0°; N8-C9-C11-C12 145°; hydrogen bond N8-H···O16 1.89 Å | 0.000
2: C1-C2-C3-N4 0°; C6-C7-N8-C9 5°; C7-N8-C9-O10 -1°; N8-C9-C11-C12 147°; hydrogen bond N8-H···O16 1.90 Å | 0.005
3: C1-C2-C3-N4 179°; C6-C7-N8-C9 -7°; C7-N8-C9-O10 1°; N8-C9-C11-C12 -147° | 0.036
4: C1-C2-C3-N4 179°; C6-C7-N8-C9 -7°; C7-N8-C9-O10 1°; N8-C9-C11-C12 -130° | 0.053

## C#Cc1sc(NCN)c2nnnc(Sc3nc[nH]n3)c12

1: S4-C5-N6-C7 -22°; C5-N6-C7-N8 -68°; N6-C7-N8-H25 -60°; N12-C13-S14-C15 130°; C13-S14-C15-N16 -22° | 0.000
2: S4-C5-N6-C7 -21°; C5-N6-C7-N8 -67°; N6-C7-N8-H25 -59°; N12-C13-S14-C15 -128°; C13-S14-C15-N16 21° | 0.007
3: S4-C5-N6-C7 -170°; C5-N6-C7-N8 -81°; N6-C7-N8-H25 -53°; N12-C13-S14-C15 -129°; C13-S14-C15-N16 -163°; hydrogen bond N8-H···N10 2.28 Å | 0.048
4: S4-C5-N6-C7 -20°; C5-N6-C7-N8 175°; N6-C7-N8-H25 68°; N12-C13-S14-C15 -128°; C13-S14-C15-N16 21° | 0.063

## C=Cc1cc(C#N)[nH]n1

1: C1-C2-C3-C4 0° | 0.000
2: C1-C2-C3-C4 -180° | 0.032

## CS[C@H]1CCC[C@H]2CCC[C@H](Nc3ccc(C(F)F)cc3)[C@H]21

1: C1-S2-C3-C4 85°; C10-C11-N12-C13 75°; C11-N12-C13-C14 11°; C15-C16-C17-F18 117°; S2 on C3 equatorial; C8 on C7 equatorial; C11 on C22 axial; C6 on C7 axial; N12 on C11 equatorial; C3 on C22 equatorial | 0.000
2: C1-S2-C3-C4 170°; C10-C11-N12-C13 86°; C11-N12-C13-C14 -15°; C15-C16-C17-F18 29°; S2 on C3 equatorial; C8 on C7 equatorial; C11 on C22 axial; C6 on C7 axial; N12 on C11 equatorial; C3 on C22 equatorial | 0.022
3: C1-S2-C3-C4 -32°; C10-C11-N12-C13 85°; C11-N12-C13-C14 171°; C15-C16-C17-F18 -150°; S2 on C3 equatorial; C8 on C7 equatorial; C11 on C22 axial; C6 on C7 axial; N12 on C11 equatorial; C3 on C22 equatorial | 0.034
4: C1-S2-C3-C4 75°; C10-C11-N12-C13 87°; C11-N12-C13-C14 -18°; C15-C16-C17-F18 -140° | 0.185
5: C1-S2-C3-C4 75°; C10-C11-N12-C13 -69°; C11-N12-C13-C14 -171°; C15-C16-C17-F18 -5°; S2 on C3 equatorial; C8 on C7 equatorial; C11 on C22 axial; C6 on C7 axial; N12 on C11 equatorial; C3 on C22 equatorial | 0.185

## CC/C=C(/CO)C1CC1

1: C1-C2-C3-C4 116°; C3-C4-C5-O6 -114°; C4-C5-O6-H18 58°; C3-C4-C7-C8 -120° | 0.000
2: C1-C2-C3-C4 -118°; C3-C4-C5-O6 6°; C4-C5-O6-H18 59°; C3-C4-C7-C8 51° | 0.009
3: C1-C2-C3-C4 -118°; C3-C4-C5-O6 -125°; C4-C5-O6-H18 -60°; C3-C4-C7-C8 -136° | 0.025
4: C1-C2-C3-C4 117°; C3-C4-C5-O6 -117°; C4-C5-O6-H18 -165°; C3-C4-C7-C8 -120° | 0.045
5: C1-C2-C3-C4 -126°; C3-C4-C5-O6 -2°; C4-C5-O6-H18 179°; C3-C4-C7-C8 -121° | 0.053